Computed bond dissociation enthalpies of BC[SiH3] (gas phase, 298.15 K, machine-learned potential, ±0.4 kcal/mol)

bond: radicals formed | bond dissociation enthalpy (kcal/mol)
- C-B: [BH2] + [CH2][SiH3] | 106.7
- B-H: [BH]C[SiH3] + hydrogen atom, [H] | 104.3
- C-H: B[CH][SiH3] + hydrogen atom, [H] | 96.6
- Si-H: BC[SiH2] + hydrogen atom, [H] | 89.8
- C-Si: B[CH2] + [SiH3] | 83.3